Computed reaction enthalpies from bond strengths (isolated molecules, 298.15 K, bond dissociation enthalpies in kJ/mol, machine-learned potential, ±3 kJ/mol):

COc1ccc(-c2cnn[nH]2)cc1 + CCl (chloromethane) → Cc1cnn[nH]1 + COc1ccc(Cl)cc1: ΔH 5.3 kJ/mol
  broken: C-C in COc1ccc(-c2cnn[nH]2)cc1 536.8, C-Cl in CCl (chloromethane) 349.7
  formed: C-C in Cc1cnn[nH]1 473.1, C-Cl in COc1ccc(Cl)cc1 408.1